## Computed conformers (isolated molecules, atoms numbered as in the SMILES, hydrogens last, from a machine-learned potential, ±0.4 kJ/mol)

### OB(O)/C=C/C=C/C=C\CF

conformer: shape | energy above the lowest (kJ/mol)
1: H12-O1-B2-O3 0°; O1-B2-O3-H13 -180°; O1-B2-C4-C5 1°; C4-C5-C6-C7 -180°; C6-C7-C8-C9 179° | 0.00
2: H12-O1-B2-O3 0°; O1-B2-O3-H13 180°; O1-B2-C4-C5 2°; C4-C5-C6-C7 -179°; C6-C7-C8-C9 -36° | 9.33
3: H12-O1-B2-O3 1°; O1-B2-O3-H13 0°; O1-B2-C4-C5 1°; C4-C5-C6-C7 180°; C6-C7-C8-C9 178° | 10.13
4: H12-O1-B2-O3 0°; O1-B2-O3-H13 0°; O1-B2-C4-C5 0°; C4-C5-C6-C7 179°; C6-C7-C8-C9 -35° | 19.44

### OB(O)/C=C/C=C\C=C/CF

1: H12-O1-B2-O3 0°; O1-B2-O3-H13 180°; O1-B2-C4-C5 0°; C4-C5-C6-C7 -179°; C6-C7-C8-C9 -178° | 0.00
2: H12-O1-B2-O3 180°; O1-B2-O3-H13 0°; O1-B2-C4-C5 180°; C4-C5-C6-C7 179°; C6-C7-C8-C9 -179° | 1.92
3: H12-O1-B2-O3 0°; O1-B2-O3-H13 179°; O1-B2-C4-C5 175°; C4-C5-C6-C7 178°; C6-C7-C8-C9 -175° | 3.08
4: H12-O1-B2-O3 0°; O1-B2-O3-H13 0°; O1-B2-C4-C5 1°; C4-C5-C6-C7 -179°; C6-C7-C8-C9 -177° | 10.11

### CC(=O)O[C@@H]1C[C@H]1/C=C\C#N

1: C1-C2-O4-C5 -178°; C2-O4-C5-C6 161°; C6-C7-C8-C9 -145° | 0.00
2: C1-C2-O4-C5 179°; C2-O4-C5-C6 152°; C6-C7-C8-C9 -31° | 5.75
3: C1-C2-O4-C5 179°; C2-O4-C5-C6 157°; C6-C7-C8-C9 29° | 6.85
4: C1-C2-O4-C5 -177°; C2-O4-C5-C6 -93°; C6-C7-C8-C9 113° | 11.72
5: C1-C2-O4-C5 178°; C2-O4-C5-C6 -91°; C6-C7-C8-C9 33° | 12.51

### C#Cc1c(C=C)ncc(C#C[C@@H]2CO[C@@H]3NNC[C@@H]3C2)c1CCO

1: C3-C4-C5-C6 180°; C9-C21-C22-C23 -94°; C21-C22-C23-O24 72°; C22-C23-O24-H45 -56° | 0.00
2: C3-C4-C5-C6 -180°; C9-C21-C22-C23 -79°; C21-C22-C23-O24 173°; C22-C23-O24-H45 -141° | 2.36
3: C3-C4-C5-C6 -180°; C9-C21-C22-C23 -87°; C21-C22-C23-O24 178°; C22-C23-O24-H45 67° | 3.10
4: C3-C4-C5-C6 178°; C9-C21-C22-C23 89°; C21-C22-C23-O24 179°; C22-C23-O24-H45 66° | 3.31
5: C3-C4-C5-C6 -180°; C9-C21-C22-C23 88°; C21-C22-C23-O24 -179°; C22-C23-O24-H45 -68° | 3.70

### COC[N@@]1C[C@@H]1c1ccccc1

1: C1-O2-C3-N4 67°; O2-C3-N4-C5 86°; C5-C6-C7-C8 127° | 0.00
2: C1-O2-C3-N4 178°; O2-C3-N4-C5 -35°; C5-C6-C7-C8 127° | 1.02
3: C1-O2-C3-N4 64°; O2-C3-N4-C5 -169°; C5-C6-C7-C8 127° | 3.07
4: C1-O2-C3-N4 -69°; O2-C3-N4-C5 -157°; C5-C6-C7-C8 66° | 5.73

### COC[N@@]1C[C@H]1c1ccccc1

1: C1-O2-C3-N4 -68°; O2-C3-N4-C5 -163°; C5-C6-C7-C8 142° | 0.00
2: C1-O2-C3-N4 65°; O2-C3-N4-C5 89°; C5-C6-C7-C8 -30° | 1.74
3: C1-O2-C3-N4 -146°; O2-C3-N4-C5 -15°; C5-C6-C7-C8 -30° | 5.21
4: C1-O2-C3-N4 173°; O2-C3-N4-C5 -159°; C5-C6-C7-C8 -36° | 6.03
5: C1-O2-C3-N4 -65°; O2-C3-N4-C5 107°; C5-C6-C7-C8 153° | 7.03